Conformers, computed (gas phase, atoms numbered as in the SMILES, hydrogens last, machine-learned potential, ±0.1 kcal/mol)

Cc1c(P(C)C)ccc(N)c1[C@H](CN)[C@@]12C[C@@H]1CN(P(C)C)CN2

conformer: shape, relative energy (kcal/mol)
1: C2-C3-P4-C5 -177°; C8-C9-N10-H36 -14°; C9-C11-C12-C13 46°; C11-C12-C13-N14 46°; C12-C13-N14-H41 169°; hydrogen bond N10-H···N24 2.22 Å, 0.00
2: C2-C3-P4-C5 -64°; C8-C9-N10-H36 -138°; C9-C11-C12-C13 -98°; C11-C12-C13-N14 58°; C12-C13-N14-H41 -73°; hydrogen bond N10-H···N14 2.28 Å, 4.40
3: C2-C3-P4-C5 -44°; C8-C9-N10-H36 139°; C9-C11-C12-C13 -138°; C11-C12-C13-N14 48°; C12-C13-N14-H41 63°, 6.55
4: C2-C3-P4-C5 170°; C8-C9-N10-H36 -10°; C9-C11-C12-C13 -98°; C11-C12-C13-N14 79°; C12-C13-N14-H41 -159°; hydrogen bond N10-H···N14 2.21 Å, 7.28
5: C2-C3-P4-C5 -129°; C8-C9-N10-H36 -147°; C9-C11-C12-C13 49°; C11-C12-C13-N14 144°; C12-C13-N14-H41 -66°; hydrogen bond N24-H···N14 2.11 Å, 7.43

COc1ccc(/C=C(/Cl)C2CC2)cc1

1: C1-O2-C3-C4 -180°; C5-C6-C7-C8 32°; C7-C8-C10-C11 114°, 0.00
2: C1-O2-C3-C4 179°; C5-C6-C7-C8 -37°; C7-C8-C10-C11 -41°, 0.05
3: C1-O2-C3-C4 180°; C5-C6-C7-C8 -147°; C7-C8-C10-C11 113°, 0.05